**Computed conformers of C/C=C/P(=O)(O)O (isolated molecules, atoms numbered as in the SMILES, hydrogens last, machine-learned potential, ±0.4 kJ/mol)**

{"conformer": "1", "shape": "C2-C3-P4-O5 -1°; C3-P4-O6-H13 106°; C3-P4-O7-H14 179°", "delta_e_kj_per_mol": 0.00}
{"conformer": "2", "shape": "C2-C3-P4-O5 0°; C3-P4-O6-H13 139°; C3-P4-O7-H14 -140°", "delta_e_kj_per_mol": 1.87}
{"conformer": "3", "shape": "C2-C3-P4-O5 119°; C3-P4-O6-H13 59°; C3-P4-O7-H14 139°", "delta_e_kj_per_mol": 10.57}
{"conformer": "4", "shape": "C2-C3-P4-O5 115°; C3-P4-O6-H13 -80°; C3-P4-O7-H14 -141°", "delta_e_kj_per_mol": 11.42}